Conformers (computed, isolated molecules, atoms numbered as in the SMILES, hydrogens last, from a machine-learned potential, ±0.1 kcal/mol):

**O=C(Nc1cc(OC(F)(F)F)c(F)cn1)Nc1cccnn1**

| conformer | shape | energy above the lowest (kcal/mol) |
| --- | --- | --- |
| 1 | O1-C2-N3-C4 0°; C2-N3-C4-C5 0°; C5-C6-O7-C8 -87°; C6-O7-C8-F9 -56°; O1-C2-N16-C17 179°; hydrogen bond N3-H···N22 1.89 Å | 0.00 |
| 2 | O1-C2-N3-C4 0°; C2-N3-C4-C5 0°; C5-C6-O7-C8 0°; C6-O7-C8-F9 -61°; O1-C2-N16-C17 0° | 1.18 |
| 3 | O1-C2-N3-C4 0°; C2-N3-C4-C5 -2°; C5-C6-O7-C8 -87°; C6-O7-C8-F9 -175°; O1-C2-N16-C17 0° | 1.75 |
| 4 | O1-C2-N3-C4 0°; C2-N3-C4-C5 -1°; C5-C6-O7-C8 -177°; C6-O7-C8-F9 59°; O1-C2-N16-C17 -180°; hydrogen bond N3-H···N22 1.89 Å | 2.06 |

**O=C(Nc1cc(OC(F)(F)F)cc([N+](=O)[O-])c1)n1cc(O)nn1**

| conformer | shape | energy above the lowest (kcal/mol) |
| --- | --- | --- |
| 1 | O1-C2-N3-C4 0°; C2-N3-C4-C5 -1°; C5-C6-O7-C8 -179°; C6-O7-C8-F9 180°; C12-C13-N14-O15 179° | 0.00 |
| 2 | O1-C2-N3-C4 0°; C2-N3-C4-C5 1°; C5-C6-O7-C8 -61°; C6-O7-C8-F9 -168°; C12-C13-N14-O15 -179° | 0.49 |
| 3 | O1-C2-N3-C4 -1°; C2-N3-C4-C5 -180°; C5-C6-O7-C8 -97°; C6-O7-C8-F9 178°; C12-C13-N14-O15 -179°; hydrogen bond N3-H···N23 2.11 Å | 0.61 |
| 4 | O1-C2-N3-C4 2°; C2-N3-C4-C5 177°; C5-C6-O7-C8 177°; C6-O7-C8-F9 -179°; C12-C13-N14-O15 0°; hydrogen bond N3-H···N23 2.11 Å | 0.62 |
| 5 | O1-C2-N3-C4 0°; C2-N3-C4-C5 0°; C5-C6-O7-C8 179°; C6-O7-C8-F9 -60°; C12-C13-N14-O15 0°; hydrogen bond N3-H···N23 2.11 Å | 3.26 |

**O=C(Nc1cc(OC2COOC2)nnc1C(F)F)C1CCCCC1**

| conformer | shape | energy above the lowest (kcal/mol) |
| --- | --- | --- |
| 1 | O1-C2-N3-C4 3°; C2-N3-C4-C5 11°; C5-C6-O7-C8 -177°; C6-O7-C8-C9 -76°; N14-C15-C16-F17 12°; C2 on C19 equatorial | 0.00 |
| 2 | O1-C2-N3-C4 3°; C2-N3-C4-C5 -3°; C5-C6-O7-C8 -178°; C6-O7-C8-C9 173°; N14-C15-C16-F17 -122° | 0.22 |
| 3 | O1-C2-N3-C4 -4°; C2-N3-C4-C5 8°; C5-C6-O7-C8 177°; C6-O7-C8-C9 -173°; N14-C15-C16-F17 124° | 0.25 |
| 4 | O1-C2-N3-C4 1°; C2-N3-C4-C5 -6°; C5-C6-O7-C8 179°; C6-O7-C8-C9 -175°; N14-C15-C16-F17 -123° | 0.55 |
| 5 | O1-C2-N3-C4 -1°; C2-N3-C4-C5 -6°; C5-C6-O7-C8 177°; C6-O7-C8-C9 -173°; N14-C15-C16-F17 120° | 0.87 |

**O=C(Nc1cc(S(=O)(=O)C2CCNCC2)sn1)c1cccnn1**

| conformer | shape | energy above the lowest (kcal/mol) |
| --- | --- | --- |
| 1 | O1-C2-N3-C4 0°; C2-N3-C4-C5 -5°; C5-C6-S7-O8 -39°; C6-S7-C10-C11 62°; O1-C2-C18-C19 1°; S7 on C10 equatorial | 0.00 |
| 2 | O1-C2-N3-C4 -1°; C2-N3-C4-C5 -5°; C5-C6-S7-O8 -42°; C6-S7-C10-C11 -177°; O1-C2-C18-C19 0°; S7 on C10 equatorial | 0.01 |
| 3 | O1-C2-N3-C4 -1°; C2-N3-C4-C5 5°; C5-C6-S7-O8 158°; C6-S7-C10-C11 -174°; O1-C2-C18-C19 -1°; S7 on C10 equatorial | 0.13 |

**O=C(Nc1cc(SCc2ccccc2)ns1)C1CCCC1**

| conformer | shape | energy above the lowest (kcal/mol) |
| --- | --- | --- |
| 1 | O1-C2-N3-C4 1°; C2-N3-C4-C5 180°; C5-C6-S7-C8 -168°; C6-S7-C8-C9 75°; S7-C8-C9-C10 -113° | 0.00 |
| 2 | O1-C2-N3-C4 -2°; C2-N3-C4-C5 -178°; C5-C6-S7-C8 165°; C6-S7-C8-C9 -77°; S7-C8-C9-C10 -73° | 0.07 |
| 3 | O1-C2-N3-C4 1°; C2-N3-C4-C5 179°; C5-C6-S7-C8 -166°; C6-S7-C8-C9 73°; S7-C8-C9-C10 -116° | 0.11 |
| 4 | O1-C2-N3-C4 1°; C2-N3-C4-C5 179°; C5-C6-S7-C8 -179°; C6-S7-C8-C9 176°; S7-C8-C9-C10 -82° | 0.40 |
| 5 | O1-C2-N3-C4 0°; C2-N3-C4-C5 -180°; C5-C6-S7-C8 177°; C6-S7-C8-C9 -178°; S7-C8-C9-C10 -97° | 0.40 |

**O=C(Nc1cc2c(S)nnnc2cc1F)N[C@H]1C[C@H]2CCC[C@H]21**

| conformer | shape | energy above the lowest (kcal/mol) |
| --- | --- | --- |
| 1 | O1-C2-N3-C4 5°; C2-N3-C4-C5 0°; C6-C7-S8-H26 180°; O1-C2-N16-C17 -9°; C2-N16-C17-C18 -179° | 0.00 |
| 2 | O1-C2-N3-C4 2°; C2-N3-C4-C5 7°; C6-C7-S8-H26 -179°; O1-C2-N16-C17 -7°; C2-N16-C17-C18 -179° | 0.01 |
| 3 | O1-C2-N3-C4 -3°; C2-N3-C4-C5 -1°; C6-C7-S8-H26 -180°; O1-C2-N16-C17 9°; C2-N16-C17-C18 79° | 0.98 |
| 4 | O1-C2-N3-C4 -1°; C2-N3-C4-C5 3°; C6-C7-S8-H26 180°; O1-C2-N16-C17 -169°; C2-N16-C17-C18 66° | 1.16 |
| 5 | O1-C2-N3-C4 161°; C2-N3-C4-C5 -14°; C6-C7-S8-H26 179°; O1-C2-N16-C17 4°; C2-N16-C17-C18 178° | 1.98 |